**Enthalpies of homolysis, calculated (isolated molecules, 298.15 K, ±2 kJ/mol)**

C[Si](C)(C)C1C=CCCC1CC(=O)O

| bond | radicals formed | enthalpy of homolysis (kJ/mol) |
| --- | --- | --- |
| C-H | C[Si](C)(C)C1C=[C]CCC1CC(=O)O + [H] | 458.0 |
| C-O | C[Si](C)(C)C1C=CCCC1C[C]=O + [OH] | 457.8 |
| O-H | C[Si](C)(C)C1C=CCCC1CC([O])=O + [H] | 457.3 |
| C-H | C[Si](C)(C)C1[C]=CCCC1CC(=O)O + [H] | 454.1 |
| C-H | [CH2][Si](C)(C)C1C=CCCC1CC(=O)O + [H] | 422.1 |
| C-H | C[Si](C)(C)C1C=CC[CH]C1CC(=O)O + [H] | 412.9 |
| C-H | C[Si](C)(C)C1C=CCC[C]1CC(=O)O + [H] | 398.7 |
| C-C | [CH2]C1CCC=CC1[Si](C)(C)C + O=[C]O | 393.7 |
| C-H | C[Si](C)(C)C1C=CCCC1[CH]C(=O)O + [H] | 392.3 |
| C-Si | [CH3] + C[Si](C)C1C=CCCC1CC(=O)O | 386.6 |
| C-H | C[Si](C)(C)C1C=C[CH]CC1CC(=O)O + [H] | 346.6 |
| C-H | C[Si](C)(C)[C]1C=CCCC1CC(=O)O + [H] | 346.0 |
| C-C | C[Si](C)(C)C1[CH]CCC=C1 + [CH2]C(=O)O | 345.6 |
| C-Si | C[Si](C)C + O=C(O)CC1[CH]C=CCC1 | 307.9 |

COC(=O)N1CCOC(O)C1

| bond | radicals formed | enthalpy of homolysis (kJ/mol) |
| --- | --- | --- |
| O-H | COC(=O)N1CCOC([O])C1 + [H] | 442.8 |
| C-O | COC(=O)N1C[CH]OCC1 + [OH] | 417.2 |
| C-H | [CH2]OC(=O)N1CCOC(O)C1 + [H] | 415.0 |
| C-O | C[O] + O=[C]N1CCOC(O)C1 | 411.9 |
| C-H | COC(=O)N1C[CH]OC(O)C1 + [H] | 409.5 |
| C-N | CO[C]=O + OC1C[N]CCO1 | 407.0 |
| C-H | COC(=O)N1CCO[C](O)C1 + [H] | 397.3 |
| C-H | COC(=O)N1[CH]COC(O)C1 + [H] | 395.8 |
| C-H | COC(=O)N1[CH]C(O)OCC1 + [H] | 393.6 |
| C-O | [CH3] + [O]C(=O)N1CCOC(O)C1 | 359.6 |

C#CC(NC(=O)c1ccccc1)c1ccccc1

| bond | radicals formed | enthalpy of homolysis (kJ/mol) |
| --- | --- | --- |
| C-H | [C]#CC(NC(=O)c1ccccc1)c1ccccc1 + [H] | 558.2 |
| C-H | C#CC(NC(=O)c1ccccc1)c1[c]cccc1 + [H] | 472.7 |
| C-H | C#CC(NC(=O)c1cc[c]cc1)c1ccccc1 + [H] | 472.2 |
| C-H | C#CC(NC(=O)c1c[c]ccc1)c1ccccc1 + [H] | 472.0 |
| C-H | C#CC(NC(=O)c1ccccc1)c1cc[c]cc1 + [H] | 472.0 |
| C-H | C#CC(NC(=O)c1ccccc1)c1c[c]ccc1 + [H] | 471.3 |
| C-H | C#CC(NC(=O)c1[c]cccc1)c1ccccc1 + [H] | 463.8 |
| N-H | C#CC([N]C(=O)c1ccccc1)c1ccccc1 + [H] | 446.0 |
| C-C | [C]#C + O=C(N[CH]c1ccccc1)c1ccccc1 | 437.5 |
| C-C | C#CC(N[C]=O)c1ccccc1 + [c]1ccccc1 | 425.3 |
| C-N | C#CC([NH])c1ccccc1 + O=[C]c1ccccc1 | 405.6 |
| C-C | C#C[CH]NC(=O)c1ccccc1 + [c]1ccccc1 | 353.2 |
| C-H | C#C[C](NC(=O)c1ccccc1)c1ccccc1 + [H] | 329.8 |
| C-N | C#C[CH]c1ccccc1 + [NH]C(=O)c1ccccc1 | 301.4 |

NC(=O)CC(=O)c1cccc(CO)c1

| bond | radicals formed | enthalpy of homolysis (kJ/mol) |
| --- | --- | --- |
| N-H | [NH]C(=O)CC(=O)c1cccc(CO)c1 + [H] | 482.2 |
| C-H | NC(=O)CC(=O)c1cc[c]c(CO)c1 + [H] | 473.9 |
| C-H | NC(=O)CC(=O)c1c[c]cc(CO)c1 + [H] | 472.8 |
| C-H | NC(=O)CC(=O)c1[c]ccc(CO)c1 + [H] | 469.5 |
| C-H | NC(=O)CC(=O)c1[c]c(CO)ccc1 + [H] | 469.5 |
| O-H | NC(=O)CC(=O)c1cccc(C[O])c1 + [H] | 439.8 |
| C-N | [NH2] + O=[C]CC(=O)c1cccc(CO)c1 | 422.7 |
| C-C | NC(=O)C[C]=O + OCc1c[c]ccc1 | 415.6 |
| C-C | NC(=O)CC(=O)c1c[c]ccc1 + [CH2]O | 415.5 |
| C-H | NC(=O)[CH]C(=O)c1cccc(CO)c1 + [H] | 382.2 |
| C-H | NC(=O)CC(=O)c1cccc([CH]O)c1 + [H] | 347.9 |
| C-C | N[C]=O + [CH2]C(=O)c1cccc(CO)c1 | 344.9 |
| C-C | [CH2]C(N)=O + O=[C]c1cccc(CO)c1 | 341.6 |
| C-O | [CH2]c1cccc(C(=O)CC(N)=O)c1 + [OH] | 340.6 |

CC(C)CNC(=O)OCc1ccccc1

| bond | radicals formed | enthalpy of homolysis (kJ/mol) |
| --- | --- | --- |
| C-H | CC(C)CNC(=O)OCc1cc[c]cc1 + [H] | 471.5 |
| C-H | CC(C)CNC(=O)OCc1[c]cccc1 + [H] | 471.4 |
| C-H | CC(C)CNC(=O)OCc1c[c]ccc1 + [H] | 471.1 |
| N-H | CC(C)C[N]C(=O)OCc1ccccc1 + [H] | 447.0 |
| C-C | [CH2]OC(=O)NCC(C)C + [c]1ccccc1 | 426.4 |
| C-N | CC(C)C[NH] + O=[C]OCc1ccccc1 | 426.2 |
| C-H | [CH2]C(C)CNC(=O)OCc1ccccc1 + [H] | 425.6 |
| C-O | CC(C)CN[C]=O + [O]Cc1ccccc1 | 416.9 |
| C-H | C[C](C)CNC(=O)OCc1ccccc1 + [H] | 408.6 |
| C-N | [CH2]C(C)C + [NH]C(=O)OCc1ccccc1 | 407.4 |
| C-H | CC(C)[CH]NC(=O)OCc1ccccc1 + [H] | 401.5 |
| C-C | [CH3] + C[CH]CNC(=O)OCc1ccccc1 | 375.4 |
| C-H | CC(C)CNC(=O)O[CH]c1ccccc1 + [H] | 361.5 |
| C-C | C[CH]C + [CH2]NC(=O)OCc1ccccc1 | 346.7 |
| C-O | CC(C)CNC([O])=O + [CH2]c1ccccc1 | 320.0 |

O=[N+]([O-])C(S)C1CCC1

| bond | radicals formed | enthalpy of homolysis (kJ/mol) |
| --- | --- | --- |
| C-H | O=[N+]([O-])C(S)C1[CH]CC1 + [H] | 421.2 |
| C-H | O=[N+]([O-])C(S)C1C[CH]C1 + [H] | 419.5 |
| C-H | O=[N+]([O-])C(S)[C]1CCC1 + [H] | 412.6 |
| S-H | O=[N+]([O-])C([S])C1CCC1 + [H] | 370.6 |
| C-H | O=[N+]([O-])[C](S)C1CCC1 + [H] | 365.1 |
| C-C | O=[N+]([O-])[CH]S + [CH]1CCC1 | 340.2 |
| C-S | O=[N+]([O-])[CH]C1CCC1 + [SH] | 294.3 |
| C-N | O=[N+][O-] + S[CH]C1CCC1 | 228.2 |

NC(=O)c1cccc2ccc(C=O)cc12

| bond | radicals formed | enthalpy of homolysis (kJ/mol) |
| --- | --- | --- |
| C-H | NC(=O)c1cccc2c[c]c(C=O)cc12 + [H] | 481.7 |
| C-H | NC(=O)c1cc[c]c2ccc(C=O)cc12 + [H] | 474.4 |
| C-H | NC(=O)c1cccc2[c]cc(C=O)cc12 + [H] | 473.4 |
| C-H | NC(=O)c1c[c]cc2ccc(C=O)cc12 + [H] | 473.3 |
| C-H | NC(=O)c1cccc2ccc(C=O)[c]c12 + [H] | 472.0 |
| C-H | NC(=O)c1[c]ccc2ccc(C=O)cc12 + [H] | 466.7 |
| N-H | [NH]C(=O)c1cccc2ccc(C=O)cc12 + [H] | 464.3 |
| C-C | NC(=O)c1cccc2cc[c]cc12 + [CH]=O | 417.9 |
| C-C | N[C]=O + O=Cc1ccc2ccc[c]c2c1 | 416.2 |
| C-N | [NH2] + O=[C]c1cccc2ccc(C=O)cc12 | 406.9 |
| C-H | NC(=O)c1cccc2ccc([C]=O)cc12 + [H] | 383.3 |